Conformers of O=[N+]([O-])[C@@H](Oc1nnon1)[C@H](S)B(O)O, calculated (isolated molecules, atoms numbered as in the SMILES, hydrogens last, ±0.4 kJ/mol)

conformer: shape | energy above the lowest (kJ/mol)
1: O1-N2-C4-O5 3°; N2-C4-O5-C6 -78°; C4-O5-C6-N7 180°; N2-C4-C11-S12 -58°; C4-C11-S12-H18 89° | 0.0
2: O1-N2-C4-O5 17°; N2-C4-O5-C6 -80°; C4-O5-C6-N7 -7°; N2-C4-C11-S12 -179°; C4-C11-S12-H18 -84° | 17.0
3: O1-N2-C4-O5 100°; N2-C4-O5-C6 -165°; C4-O5-C6-N7 -179°; N2-C4-C11-S12 69°; C4-C11-S12-H18 -97° | 29.7
4: O1-N2-C4-O5 -40°; N2-C4-O5-C6 -67°; C4-O5-C6-N7 -178°; N2-C4-C11-S12 71°; C4-C11-S12-H18 66° | 34.3